Geometry, computed (isolated molecules, Å, at the energy minimum)

46
C18H23F3O2
O -5.3854 -2.9347 0.5449
C -1.9440 -0.8852 -0.6482
H 1.9802 0.5835 -0.7976
C -5.7153 -4.0497 -0.1328
F -4.7719 -4.9903 -0.0612
F -6.8251 -4.5301 0.3968
C -1.8769 -1.8948 0.3112
C -0.7233 -0.0981 -1.0355
H 0.8811 0.6949 2.7155
C -4.3305 -1.2789 -0.8411
H 1.0245 -0.3240 1.2995
C 4.2176 0.3889 0.7197
H 0.4729 2.1298 -1.9953
F -5.9320 -3.8160 -1.4285
H -1.5957 1.7902 -0.5861
H 0.3913 3.1562 -0.5694
H -3.2544 0.1892 -1.9649
H 0.1669 -0.6836 -0.8016
H 3.1921 0.7333 2.5791
C -0.5442 1.1721 1.1723
C 3.3301 1.2465 1.6245
C 4.8944 1.1936 -0.3898
H 5.3827 2.0610 0.0610
H 1.7094 2.6365 1.4045
C -4.2249 -2.2767 0.1138
H -0.7289 2.1605 1.6017
H 4.9992 -0.0571 1.3369
H 5.6793 0.5930 -0.8572
C -3.0135 -2.5951 0.7010
H -0.7218 0.0583 -2.1170
H 3.6540 -0.4482 0.2965
C -3.1843 -0.5895 -1.2162
H 3.8818 2.1613 1.8492
C 1.9396 1.6158 1.0798
H -1.3199 0.5107 1.5620
H -2.9684 -3.3747 1.4467
H -0.9236 -2.1376 0.7628
H 3.6120 0.8109 -2.0772
C -0.6580 1.2786 -0.3500
O 2.8584 2.4179 -1.0385
C 3.9704 1.6703 -1.4966
C 0.4950 2.1208 -0.9038
H 4.5129 2.3271 -2.1756
C 0.8369 0.7056 1.6249
C 1.8515 1.6133 -0.4417
H -5.2922 -1.0553 -1.2782
SMILES: FC(F)(F)Oc1ccc(C[C@H]2CC[C@H]3CCCCO[C@@H]3C2)cc1

26
C11H11F3O
C 0.1071 1.8252 0.3794
H -3.9610 0.0622 -0.9889
H -0.2687 2.8380 0.3113
H 2.0529 2.4311 1.0937
C 4.1450 0.1021 0.4692
C 1.0561 -0.7628 0.5606
C -2.3294 -1.3600 -1.0535
H -1.4794 -2.1696 0.7402
O 3.1541 0.0504 1.3768
C 1.4059 1.6128 0.8164
H -2.0428 1.4131 -1.5159
C 1.8632 0.3070 0.8899
F 4.2867 1.3157 -0.0687
C -0.2527 -0.5450 0.1257
H -3.0051 -2.2115 -1.1334
F 5.2712 -0.2144 1.0820
C -1.1266 -1.7328 -0.1988
H -3.3159 -0.3833 0.5834
C -0.7319 0.7654 0.0267
C -3.0392 -0.1563 -0.4497
H -1.9995 -1.1128 -2.0662
F 3.9599 -0.7492 -0.5409
H -0.5242 -2.4991 -0.6883
H -2.5516 1.8819 0.0906
C -2.1228 1.0594 -0.4836
H 1.4487 -1.7675 0.6422
SMILES: FC(F)(F)Oc1ccc2c(c1)CCCC2

25
C10H10F3NO
C 1.2441 1.1517 -0.7283
F -2.6749 4.0903 1.9724
H -0.1994 -3.8040 -0.8040
C -0.8756 1.7665 0.1611
C -0.3697 -0.5520 -0.1914
H 1.8637 -1.2747 -2.2323
H 1.6605 -2.6955 0.4484
C 1.8589 -1.2562 -1.1407
F -2.0707 2.1365 2.6459
C -0.7819 -1.9985 -0.0883
C 1.4606 -2.6300 -0.6321
C -1.2558 0.4409 0.2258
H 2.8687 -1.0050 -0.8122
H -0.7221 -2.2952 0.9707
C -1.7747 3.1376 1.8138
H 0.6335 3.1908 -0.3614
H 2.0466 -3.4014 -1.1282
H 2.2219 1.4269 -1.1020
H -2.2404 0.1861 0.5945
C 0.8933 -0.1982 -0.6703
O -1.7975 2.7603 0.5232
N 0.0508 -2.8344 -0.9387
H -1.8221 -2.1008 -0.3971
F -0.5860 3.6133 2.1888
C 0.3681 2.1452 -0.3175
SMILES: FC(F)(F)Oc1ccc2c(c1)CNCC2

25
C10H10F3NO
H 4.0578 0.7838 0.5610
C 2.2885 -0.4469 0.7247
H 2.4228 -0.7964 1.7491
C -0.0657 -1.3480 0.8533
H 2.7605 -1.1902 0.0764
H 2.8483 0.8098 -1.6163
H 3.0510 2.4476 -0.9794
C 2.5573 1.4927 -0.8074
C 0.8149 -0.3710 0.4064
H -2.0715 -2.1090 0.9343
C 2.9749 0.8991 0.5260
F -3.9475 -2.2043 -0.6583
C -1.9016 -0.2712 -0.1946
H 0.3257 -2.1626 1.4498
H 0.7648 2.2253 -1.5802
C -1.4270 -1.3286 0.5672
C 0.3013 0.6869 -0.3606
H -1.4800 1.5385 -1.2347
F -4.2874 -1.0737 1.1360
H 2.6843 1.5900 1.3190
O -3.2339 -0.0928 -0.5684
C -4.1715 -0.9750 -0.1895
C -1.0628 0.7260 -0.6553
F -5.3270 -0.5544 -0.6734
N 1.1237 1.7244 -0.7852
SMILES: FC(F)(F)Oc1ccc2c(c1)NCCC2

30
C12H8F3N5O2
H -0.1069 2.1959 4.0690
C -3.7171 0.7585 -0.0967
F -3.1264 1.2968 -1.1530
O 1.6988 -1.2949 -1.7006
C 1.3887 -1.8409 -2.8663
F -3.5399 -0.5537 -0.1360
N 2.3287 -2.4673 -3.6088
C 1.1081 -0.1030 0.2646
C -1.9750 1.2104 1.4450
H -0.2477 -2.7058 -5.2348
C 0.5891 1.1093 2.3298
H 0.1780 0.1091 -1.6571
H 2.2618 1.4401 3.6524
H -0.1849 -1.4050 -0.8476
H 3.1375 -0.6772 0.0250
C 2.4209 -0.1817 0.6625
C -1.6854 1.8129 2.6914
N 0.1853 -1.8419 -3.4206
C 2.8407 0.3759 1.8893
H 3.8796 0.2981 2.1756
C 1.9459 1.0103 2.7114
F -5.0150 1.0040 -0.1782
H -2.4733 2.2906 3.2522
C 0.1708 0.5494 1.1031
C -0.3932 1.7539 3.1241
N 1.7023 -2.8856 -4.6797
N 0.4528 -2.5060 -4.5429
N -1.1277 0.6109 0.6766
O -3.2993 1.3088 1.0760
C 0.6029 -0.6722 -1.0257
SMILES: FC(F)(F)Oc1ccc2cccc(COc3nn[nH]n3)c2n1

20
C9H5F3N2O
H 2.1809 0.3724 2.0985
C 0.8008 -0.0505 -0.2355
C -1.4859 -0.1802 -1.0554
O 0.2441 -0.4925 -2.5783
C -0.0910 -0.2363 -1.2597
C -1.0992 0.2607 1.2743
C -1.9870 0.0658 0.1943
F 2.2178 0.5341 -2.7214
C 1.1021 0.4058 2.1943
F 2.1754 -1.5740 -2.3145
C 0.2818 0.2010 1.0530
H 1.8685 -0.0907 -0.3807
C 1.5399 -0.5896 -2.9471
C -1.5106 0.5195 2.6065
H -2.1328 -0.3358 -1.9060
H -3.0546 0.1107 0.3584
F 1.5598 -0.8392 -4.2393
N -0.6964 0.6996 3.6147
N 0.6522 0.6398 3.3999
H -2.5660 0.5794 2.8441
SMILES: FC(F)(F)Oc1ccc2cnncc2c1